Proton affinities of CNc1cc(Br)c(SC)c(Cl)c1C(C)(CCl)CC(CO)C(=O)O, calculated (isolated molecules, 298.15 K, machine-learned potential, ±3 kJ/mol):

| ion formed | atom | proton affinity (kJ/mol) |
| --- | --- | --- |
| C[NH2+]c1cc(Br)c(SC)c(Cl)c1C(C)(CCl)CC(CO)C(=O)O | N | 949.8 |
| CNc1cc(Br)c([SH+]C)c(Cl)c1C(C)(CCl)CC(CO)C(=O)O | S | 886.0 |